Bond lengths and angles of CCN(C)[C@]1(S)CCO[C@H]1OC(=O)[C@H]1CCCCS1 (calculated, gas phase, atoms numbered as in the SMILES, hydrogens last):

bond	length (Å)
C1-C2	1.518
C2-N3	1.465
N3-C4	1.456
N3-C5	1.446
C5-S6	1.859
C5-C7	1.535
C7-C8	1.514
C8-O9	1.430
O9-C10	1.392
C10-O11	1.425
O11-C12	1.350
C12=O13	1.200
C12-C14	1.510
C14-C15	1.528
C15-C16	1.525
C16-C17	1.525
C17-C18	1.521
C18-S19	1.808
C10-C5	1.555
S19-C14	1.821

angle	value (degrees)
C1-C2-N3	112.5
C2-N3-C4	110.8
C2-N3-C5	112.9
C4-N3-C5	112.9
N3-C5-S6	115.0
N3-C5-C7	112.7
N3-C5-C10	109.7
S6-C5-C7	104.6
S6-C5-C10	112.8
C7-C5-C10	101.1
C5-C7-C8	102.1
C7-C8-O9	103.8
C8-O9-C10	109.4
O9-C10-O11	110.0